**Bonds broken and formed (calculated, isolated molecules, 298.15 K, bond dissociation enthalpies in kJ/mol, machine-learned potential, ±3 kJ/mol)**

CNC(=O)c1cccc(C(=O)O)c1 + C → CNC(=O)c1cccc(C)c1 + O=CO
Broken: C-C in CNC(=O)c1cccc(C(=O)O)c1 448, C-H in C 438
Formed: C-C in CNC(=O)c1cccc(C)c1 433, C-H in O=CO 412
ΔH = 886 - 845 = 41 kJ/mol

O=C(O)c1coc(Cc2ccccc2)n1 + F → Fc1coc(Cc2ccccc2)n1 + O=CO
Broken: C-C in O=C(O)c1coc(Cc2ccccc2)n1 469, F-H in F 570
Formed: C-F in Fc1coc(Cc2ccccc2)n1 541, C-H in O=CO 412
ΔH = 1039 - 953 = 86 kJ/mol